**Computed reaction thermochemistry (gas phase, 298.15 K, ±0.6 kcal/mol)**

{"reaction": "CC(=O)CPCC1CO1 + hydrogen ([H][H]) -> CC(O)CPCC1CO1", "delta_h_kcal_per_mol": -12.8, "gibbs_energy_of_reaction_kcal_per_mol": -3.3, "log10_k": 2.4}
{"reaction": "CC(=O)CPCC1CO1 + methanol (CO) -> COC(C)(O)CPCC1CO1", "delta_h_kcal_per_mol": -8.1, "gibbs_energy_of_reaction_kcal_per_mol": 6.1, "log10_k": -4.5}
{"reaction": "CC(=O)CPCC1CO1 + chlorine (ClCl) -> O=C(CCl)CPCC1CO1 + hydrogen chloride (Cl)", "delta_h_kcal_per_mol": -25.4, "gibbs_energy_of_reaction_kcal_per_mol": -24.7, "log10_k": 18.1}
{"reaction": "CC(=O)CPCC1CO1 + water (O) -> CC(O)(O)CPCC1CO1", "delta_h_kcal_per_mol": -4.4, "gibbs_energy_of_reaction_kcal_per_mol": 7.2, "log10_k": -5.3}